Enthalpies of isomers (computed, gas phase, 298.15 K)

C10H18O (±0.9 kJ/mol):

isomer: ΔH relative to the lowest isomer listed (kJ/mol)
- CC(C)[C@H]1CC[C@H](C=O)CC1: 0.0
- CC(C)[C@H]1CC[C@@H](C=O)CC1: 6.0

C19H22N2OS (±4 kJ/mol):

- O=C(Nc1ccc2ccccc2c1)[C@@]12CCS[C@@H]1CCCCN2: 0.0
- CC[C@@]1(N(C)c2ccccc2)CSC[C@@H]1C(=O)c1ccccn1: 141.0
- C#CNc1ccc(C#CC=C)cc1O[C@@H]1CSCCC[C@@H](N)C1: 506.9

C15H27N3OS2 (±1.3 kJ/mol):

- CC[C@@]12SCSC[C@@H]1CCC[C@@]2(N)C(=O)N[C@H]1CCNC1: 0.0
- CC[C@@]12SCSC[C@@H]1CCC[C@]2(N)C(=O)N[C@@H]1CCNC1: 17.4
- CC[C@@]12SCSC[C@H]1CCC[C@@]2(N)C(=O)N[C@@H]1CCNC1: 22.5
- CC[C@@]12SCSC[C@@H]1CCC[C@@]2(N)C(=O)N[C@@H]1CCNC1: 25.4

C12H15N3S (±3 kJ/mol):

- NCc1ccc2c(N)cc(NCS)cc2c1: 0.0
- CNc1ccc(CN)cc1Cc1nccs1: 35.7
- C[C@@H]1C[C@](C)(Cc2ccnc(S)n2)[C@H]1C#N: 76.2

C9H12FNOS (±1 kJ/mol):

- C[S@@](=O)[C@@H](F)Cc1ccc(N)cc1: 0.0
- C[S@@](=O)[C@H](F)Cc1ccc(N)cc1: 0.1

C19H24O3 (±1.3 kJ/mol):

- O=C(Cc1cccc2c1CCO2)[C@@]12CCCC[C@H]1CCCO2: 0.0
- O=C(Cc1cccc2c1CCO2)[C@@]12CCCC[C@@H]1CCCO2: 12.0